# Torsional energies (calculated, isolated molecules, the rest relaxed at each angle, atoms numbered as in the SMILES, hydrogens last, machine-learned potential, ±0.1 kcal/mol)

## COC=O (methyl formate)

C1-O2-C3-O4 angle (degrees)  torsional energy (kcal/mol)
0                            0.0
60                           9.8
120                          11.0
180                          5.4
240                          11.0
300                          9.8

## CC(=O)[C@@H]1CCOC1=O

C1-C2-C4-C5 angle (degrees)  torsional energy (kcal/mol)
0                            5.8
60                           2.5
120                          2.5
180                          0.2
240                          2.6
300                          5.8

## OC[C@@H](F)Cl

O1-C2-C3-F4 angle (degrees)  torsional energy (kcal/mol)
0                            6.5
60                           2.0
120                          4.8
180                          0.0
240                          5.9
300                          1.3